**Geometry and vibrations, calculated (gas phase, Å, at the energy minimum)**

NC[C@H]1CCN[C@H]2CO[C@H](N)C[C@@H]12, C9H19N3O

Vibrational wavenumbers, cm⁻¹: 82, 108, 139, 170, 193, 211, 236, 264, 307, 316, 351, 376, 400, 434, 472, 486, 502, 558, 613, 654, 713, 780, 800, 834, 852, 856, 883, 904, 914, 916, 975, 990, 1005, 1021, 1041, 1056, 1096, 1105, 1122, 1128, 1152, 1164, 1171, 1199, 1212, 1232, 1259, 1272, 1291, 1304, 1324, 1333, 1346, 1349, 1376, 1378, 1388, 1390, 1401, 1413, 1420, 1432, 1437, 1483, 1491, 1497, 1499, 1503, 1518, 1662, 1666, 2978, 3000, 3002, 3009, 3018, 3020, 3022, 3053, 3063, 3070, 3089, 3094, 3101, 3117, 3502, 3515, 3520, 3586, 3608
Zero-point energy: 184.1 kcal/mol
Entropy at 298.15 K (vibrations below 60 cm^-1 counted as 60): 444.4 J/(mol K)
Rotational constants (GHz): 1.027, 0.743, 0.497

32
C9H19N3O
C -1.699 -1.375 0.659
C -1.066 -1.535 -1.768
H 0.041 0.972 -1.161
C -1.290 -0.597 -0.590
O 2.006 1.215 1.461
H -2.781 0.201 1.638
H -0.317 -2.288 -1.493
H -1.995 -2.073 -1.960
H -2.132 -0.995 2.748
H 1.092 -1.203 0.711
H 0.700 2.560 2.189
H 2.078 1.766 -1.229
H 0.220 -0.429 -2.917
H 1.508 -1.021 -0.985
C 1.221 -0.471 -0.087
C -0.367 1.189 0.925
H 3.555 1.856 -0.537
C -1.913 -0.434 1.840
H -2.617 -1.933 0.458
H 3.214 -0.144 0.657
C -0.081 0.304 -0.302
H -0.730 -1.411 -3.781
H -0.931 -2.111 0.912
H -2.117 0.068 -0.861
H 1.037 2.752 0.460
H -1.186 1.872 0.672
N -0.722 -0.793 -2.981
C 2.369 0.446 0.309
N -0.783 0.448 2.108
C 0.856 2.022 1.257
N 2.822 1.220 -0.819
H 0.003 -0.081 2.466

C/N=C(/CC#N)CCN, C6H11N3

Vibrational wavenumbers, cm⁻¹: 38, 66, 98, 118, 147, 239, 273, 278, 279, 345, 376, 434, 484, 555, 624, 760, 832, 900, 928, 937, 979, 1019, 1062, 1091, 1113, 1148, 1157, 1216, 1273, 1277, 1312, 1338, 1381, 1430, 1434, 1467, 1471, 1495, 1524, 1536, 1662, 1721, 2293, 3009, 3022, 3038, 3067, 3082, 3090, 3102, 3137, 3140, 3503, 3589
Zero-point energy: 107.1 kcal/mol
Entropy at 298.15 K (vibrations below 60 cm^-1 counted as 60): 421.1 J/(mol K)
Rotational constants (GHz): 1.758, 1.324, 0.907

20
C6H11N3
H 1.502 2.405 -0.622
C -2.612 0.182 0.184
H 2.268 1.033 -1.437
H 0.642 -0.973 2.416
C 1.451 1.754 -1.496
H 1.601 2.360 -2.384
H -0.066 1.124 1.398
C -0.289 0.446 -0.606
N 0.643 -2.078 0.571
H -1.980 -0.011 -1.805
H 0.490 -2.981 1.000
H -1.485 -1.324 -0.719
C 0.152 -1.008 1.438
C -1.623 -0.245 -0.806
N -3.366 0.531 0.989
N 0.168 1.074 -1.612
C 0.351 0.341 0.759
H 1.642 -1.989 0.434
H -0.906 -1.184 1.626
H 1.419 0.542 0.672

C[C@H](CCC(N)=O)ON=O, C5H10N2O3

Vibrational wavenumbers, cm⁻¹: 20, 35, 45, 102, 131, 160, 206, 232, 244, 295, 333, 432, 456, 513, 523, 594, 630, 654, 795, 813, 864, 922, 960, 982, 1058, 1083, 1125, 1146, 1168, 1228, 1278, 1311, 1348, 1383, 1415, 1424, 1431, 1470, 1475, 1498, 1505, 1629, 1686, 1764, 3044, 3048, 3058, 3084, 3094, 3115, 3129, 3131, 3613, 3755
Zero-point energy: 100.7 kcal/mol
Entropy at 298.15 K (vibrations below 60 cm^-1 counted as 60): 448.8 J/(mol K)
Rotational constants (GHz): 1.753, 0.839, 0.664

20
C5H10N2O3
H -0.262 -2.247 1.987
O 0.123 1.828 1.598
H -1.457 -0.147 1.235
H -1.863 -0.842 -0.335
C -0.065 2.009 0.410
H 0.336 3.191 -1.239
H 1.036 3.717 0.256
O 0.557 -1.301 -1.133
N 1.958 -1.269 -1.256
H -0.523 1.001 -1.435
H -0.758 -2.999 0.462
C -0.939 1.096 -0.431
N 0.476 3.061 -0.257
C 0.017 -2.406 0.946
H -1.909 1.585 -0.532
C -1.110 -0.271 0.210
H 0.951 -2.964 0.919
O 2.288 -1.477 -2.365
H 0.968 -0.490 0.714
C 0.175 -1.074 0.247

CC(C)(S)CC=O, C5H10OS

Vibrational wavenumbers, cm⁻¹: 107, 154, 186, 212, 257, 265, 283, 307, 350, 375, 382, 572, 716, 774, 813, 875, 928, 963, 991, 1042, 1063, 1171, 1186, 1258, 1310, 1362, 1403, 1418, 1424, 1447, 1489, 1503, 1510, 1519, 1783, 2692, 2912, 3018, 3036, 3041, 3057, 3114, 3117, 3134, 3142
Zero-point energy: 88.1 kcal/mol
Entropy at 298.15 K (vibrations below 60 cm^-1 counted as 60): 378.0 J/(mol K)
Rotational constants (GHz): 3.875, 1.344, 1.286

17
C5H10OS
C 1.429 0.821 -0.021
H -1.103 1.363 0.966
H 0.262 -1.218 -1.474
H 1.394 1.730 0.579
H 1.300 1.085 -1.068
H -0.364 -2.145 -0.101
C 0.333 -0.156 0.400
S 0.677 -0.521 2.164
H -2.532 1.395 -1.037
H 1.376 -1.914 -0.282
H -1.815 -0.197 0.688
H -0.280 -1.444 2.323
O -0.916 0.847 -2.087
C -1.050 0.490 0.309
C 0.406 -1.440 -0.418
H 2.409 0.363 0.107
C -1.524 0.940 -1.049